Conformers, computed (isolated molecules, atoms numbered as in the SMILES, hydrogens last, ±0.1 kcal/mol)

CO/C(C)=N/Cc1cccs1

conformer: shape, ΔE (kcal/mol)
1: C1-O2-C3-C4 180°; C3-N5-C6-C7 -84°; N5-C6-C7-C8 139°, 0.00
2: C1-O2-C3-C4 -179°; C3-N5-C6-C7 -87°; N5-C6-C7-C8 -6°, 0.29
3: C1-O2-C3-C4 -178°; C3-N5-C6-C7 -89°; N5-C6-C7-C8 8°, 0.36
4: C1-O2-C3-C4 180°; C3-N5-C6-C7 -180°; N5-C6-C7-C8 0°, 0.67

CO/C(C)=N\Cc1cccs1

1: C1-O2-C3-C4 -15°; C3-N5-C6-C7 -85°; N5-C6-C7-C8 -105°, 0.00
2: C1-O2-C3-C4 0°; C3-N5-C6-C7 180°; N5-C6-C7-C8 0°, 0.47
3: C1-O2-C3-C4 6°; C3-N5-C6-C7 -83°; N5-C6-C7-C8 111°, 0.61
4: C1-O2-C3-C4 -2°; C3-N5-C6-C7 82°; N5-C6-C7-C8 -109°, 0.61

O=C(O)CC=C=C[N+](=O)[O-]

1: O1-C2-O3-H11 0°; O1-C2-C4-C5 10°; C2-C4-C5-C6 135°; C6-C7-N8-O9 180°, 0.00
2: O1-C2-O3-H11 0°; O1-C2-C4-C5 -17°; C2-C4-C5-C6 -139°; C6-C7-N8-O9 -2°, 0.33
3: O1-C2-O3-H11 0°; O1-C2-C4-C5 -132°; C2-C4-C5-C6 122°; C6-C7-N8-O9 178°, 0.87

15
O=C(O)CC=C=C[N+](=O)[O-] conformer 1, 0.00 kcal/mol
O 1.2609 0.7908 2.6889
C 0.1900 0.2845 2.4901
O -0.5547 -0.2776 3.4585
C -0.5112 0.2106 1.1579
C 0.3875 0.6391 0.0381
C 0.4807 -0.0128 -1.0855
C 0.5657 -0.6775 -2.2062
N -0.3470 -0.3777 -3.3094
O -0.1888 -1.0470 -4.3214
O -1.1874 0.4926 -3.1567
H -0.0597 -0.1770 4.2815
H -1.3782 0.8732 1.2156
H -0.8961 -0.7952 1.0057
H 0.9744 1.5383 0.1797
H 1.2638 -1.4641 -2.4368

15
O=C(O)CC=C=C[N+](=O)[O-] conformer 2, 0.33 kcal/mol
O 0.9462 -1.5907 -2.2652
C 1.5586 -1.2968 -1.2751
O 2.8993 -1.2088 -1.2311
C 0.9531 -1.0190 0.0778
C -0.5183 -0.7520 -0.0283
C -1.1221 0.1778 0.6553
C -1.7167 1.1157 1.3421
N -1.8263 2.4690 0.7972
O -1.3190 2.7096 -0.2848
O -2.4323 3.2705 1.4958
H 3.2195 -1.4269 -2.1157
H 1.1327 -1.9094 0.6862
H 1.4805 -0.1964 0.5541
H -1.0876 -1.3579 -0.7230
H -2.1676 1.0153 2.3147

15
O=C(O)CC=C=C[N+](=O)[O-] conformer 3, 0.87 kcal/mol
O -1.7334 -2.3078 1.7544
C -1.3758 -1.1629 1.7596
O -1.0405 -0.4990 2.8848
C -1.2649 -0.2802 0.5410
C 0.0472 0.4513 0.4804
C 0.8704 0.3470 -0.5241
C 1.6895 0.2436 -1.5356
N 1.5707 1.1549 -2.6740
O 2.4060 1.0079 -3.5557
O 0.6729 1.9800 -2.6745
H -1.1539 -1.1206 3.6149
H -2.0730 0.4522 0.5989
H -1.4177 -0.8969 -0.3383
H 0.3090 1.0953 1.3107
H 2.4933 -0.4648 -1.6427

COC(=O)c1ncc(N(C(C)=O)[Si](C)(C)C)nc1F

1: C1-O2-C3-O4 1°; O2-C3-C5-N6 19°; C7-C8-N9-C10 -121°; C8-N9-C10-C11 6°; C8-N9-Si13-C14 -4°, 0.00
2: C1-O2-C3-O4 2°; O2-C3-C5-N6 28°; C7-C8-N9-C10 -74°; C8-N9-C10-C11 -1°; C8-N9-Si13-C14 -122°, 0.27
3: C1-O2-C3-O4 -2°; O2-C3-C5-N6 145°; C7-C8-N9-C10 -119°; C8-N9-C10-C11 7°; C8-N9-Si13-C14 -125°, 0.36
4: C1-O2-C3-O4 -1°; O2-C3-C5-N6 148°; C7-C8-N9-C10 -71°; C8-N9-C10-C11 0°; C8-N9-Si13-C14 -123°, 0.61

C[C@H]([C@H]1CNC[C@@H]2SC[C@@H]12)N1CC[C@H]2CNC[C@@H]21

1: C1-C2-C3-C4 49°; C1-C2-N11-C12 -77°; C2 on C3 axial; S8 on C7 equatorial; C9 on C10 equatorial, 0.00
2: C1-C2-C3-C4 51°; C1-C2-N11-C12 -76°, 2.86
3: C1-C2-C3-C4 51°; C1-C2-N11-C12 -77°, 3.08
4: C1-C2-C3-C4 168°; C1-C2-N11-C12 -120°; C2 on C3 axial; S8 on C7 equatorial; C9 on C10 equatorial, 4.60
5: C1-C2-C3-C4 50°; C1-C2-N11-C12 55°; C2 on C3 axial; S8 on C7 equatorial; C9 on C10 equatorial, 4.71

C[C@H]([C@H]1CNC[C@@H]2SC[C@@H]12)N1CC[C@@H]2CNC[C@@H]21

1: C1-C2-C3-C4 49°; C1-C2-N11-C12 -77°; C2 on C3 axial; S8 on C7 equatorial; C9 on C10 equatorial, 0.00
2: C1-C2-C3-C4 7°; C1-C2-N11-C12 -173°; C2 on C3 axial; S8 on C7 equatorial; C9 on C10 equatorial, 1.02
3: C1-C2-C3-C4 152°; C1-C2-N11-C12 -159°; C2 on C3 axial; S8 on C7 equatorial; C9 on C10 equatorial, 2.24
4: C1-C2-C3-C4 -66°; C1-C2-N11-C12 -178°, 2.98
5: C1-C2-C3-C4 51°; C1-C2-N11-C12 -76°, 3.36